**Tautomeric equilibria (calculated, isolated molecules, 298.15 K, from a machine-learned potential, ±2 kJ/mol)**

tautomer A	tautomer B	ΔH (A to B) (kJ/mol)	ΔG (A to B) (kJ/mol)	B at equilibrium (%)
NC(O)=NCc1ccccc1	NC(=O)NCc1ccccc1	-60	-61	>99
N=C(O)NCc1ccccc1	NC(=O)NCc1ccccc1	-63	-63	>99